# Bond dissociation enthalpies (computed, gas phase, 298.15 K, from a machine-learned potential, ±0.02 eV)

## C=CCC1=CC(OC(F)(F)F)C1

| bond | radicals formed | bond dissociation enthalpy (eV) |
| --- | --- | --- |
| C-H | C=C[CH]C1=CC(OC(F)(F)F)C1 + [H] | 3.374 |
| C-C | [CH]=C + [CH2]C1=CC(OC(F)(F)F)C1 | 3.743 |
| C-C | [CH2]C=C + FC(F)(F)OC1C=[C]C1 | 3.943 |
| C-H | C=CCC1=CC(OC(F)(F)F)[CH]1 + [H] | 4.006 |
| C-O | C=CCC1=C[CH]C1 + [O]C(F)(F)F | 4.008 |
| C-H | C=CCC1=C[C](OC(F)(F)F)C1 + [H] | 4.064 |
| C-O | C=CCC1=CC([O])C1 + F[C](F)F | 4.512 |
| C-H | C=[C]CC1=CC(OC(F)(F)F)C1 + [H] | 4.705 |
| C-H | [CH]=CCC1=CC(OC(F)(F)F)C1 + [H] | 4.828 |
| C-H | C=CCC1=[C]C(OC(F)(F)F)C1 + [H] | 4.928 |
| C-F | C=CCC1=CC(O[C](F)F)C1 + [F] | 5.554 |

## C=CCC1C=C(C)C1

| bond | radicals formed | bond dissociation enthalpy (eV) |
| --- | --- | --- |
| C-C | [CH2]C=C + CC1=C[CH]C1 | 2.909 |
| C-H | C=C[CH]C1C=C(C)C1 + [H] | 3.701 |
| C-H | [CH2]C1=CC(CC=C)C1 + [H] | 3.787 |
| C-H | C=CC[C]1C=C(C)C1 + [H] | 3.918 |
| C-H | C=CCC1[CH]C(C)=C1 + [H] | 3.982 |
| C-C | [CH]=C + [CH2]C1C=C(C)C1 | 4.336 |
| C-C | C=CCC1C=[C]C1 + [CH3] | 4.524 |
| C-H | C=[C]CC1C=C(C)C1 + [H] | 4.672 |
| C-H | [CH]=CCC1C=C(C)C1 + [H] | 4.817 |
| C-H | C=CCC1[C]=C(C)C1 + [H] | 4.831 |

## C=CCC1C=C(CCl)C1

| bond | radicals formed | bond dissociation enthalpy (eV) |
| --- | --- | --- |
| C-C | [CH2]C=C + ClCC1=C[CH]C1 | 2.873 |
| C-Cl | [CH2]C1=CC(CC=C)C1 + [Cl] | 3.000 |
| C-H | C=CCC1C=C([CH]Cl)C1 + [H] | 3.636 |
| C-H | C=C[CH]C1C=C(CCl)C1 + [H] | 3.721 |
| C-H | C=CC[C]1C=C(CCl)C1 + [H] | 3.863 |
| C-H | C=CCC1[CH]C(CCl)=C1 + [H] | 4.026 |
| C-C | [CH]=C + [CH2]C1C=C(CCl)C1 | 4.341 |
| C-C | C=CCC1C=[C]C1 + [CH2]Cl | 4.412 |
| C-H | C=[C]CC1C=C(CCl)C1 + [H] | 4.672 |
| C-H | [CH]=CCC1C=C(CCl)C1 + [H] | 4.825 |
| C-H | C=CCC1[C]=C(CCl)C1 + [H] | 4.843 |

## CC#CC1=CC(C(F)F)C1

| bond | radicals formed | bond dissociation enthalpy (eV) |
| --- | --- | --- |
| C-C | CC#CC1=C[CH]C1 + F[CH]F | 3.593 |
| C-H | [CH2]C#CC1=CC(C(F)F)C1 + [H] | 3.809 |
| C-H | CC#CC1=C[C](C(F)F)C1 + [H] | 3.829 |
| C-H | CC#CC1=CC(C(F)F)[CH]1 + [H] | 4.016 |
| C-H | CC#CC1=CC([C](F)F)C1 + [H] | 4.401 |
| C-H | CC#CC1=[C]C(C(F)F)C1 + [H] | 4.925 |
| C-F | CC#CC1=CC([CH]F)C1 + [F] | 5.251 |
| C-C | [CH3] + [C]#CC1=CC(C(F)F)C1 | 5.397 |
| C-C | [C]#CC + FC(F)C1C=[C]C1 | 6.137 |